Electron affinities of radicals, calculated (gas phase, 298.15 K, ±0.5 kcal/mol):

radical        anion           electron affinity (kcal/mol)
[NH]Cc1cccnn1  [NH-]Cc1cccnn1  29.1